Computed deprotonation enthalpies of CS(=O)(=O)C1C=CC=CC=C1 (gas phase, 298.15 K, ±0.5 kcal/mol)

ion formed                   atom  deprotonation enthalpy (kcal/mol)
CS(=O)(=O)[C-]1C=CC=CC=C1    C     348.8
[CH2-]S(=O)(=O)C1C=CC=CC=C1  C     361.7